Calculated isomers of C12H24OSi (isolated molecules, 298.15 K, machine-learned potential, ±0.2 kcal/mol):

isomer	ΔH relative to the lowest isomer listed (kcal/mol)
CO[C@]1([Si](C)(C)C)C[C@H]2CCCC[C@@H]21	6.1
CO[C@]1([Si](C)(C)C)C[C@@H]2CCCC[C@H]21	4.2
CO[C@]1([Si](C)(C)C)C[C@H]2CCCC[C@H]21	2.4
CO[C@]1([Si](C)(C)C)C[C@@H]2CCCC[C@@H]21	0.0